# Conformers, calculated (gas phase, atoms numbered as in the SMILES, hydrogens last, ±0.1 kcal/mol)

## C=CO[C@H](/C=C/[Si](C)(C)C)c1ccccc1

conformer: shape | ΔE (kcal/mol)
1: C1-C2-O3-C4 -4°; C2-O3-C4-C5 -162°; O3-C4-C5-C6 -132°; C5-C6-Si7-C8 -122°; O3-C4-C11-C12 -147° | 0.00
2: C1-C2-O3-C4 -4°; C2-O3-C4-C5 -165°; O3-C4-C5-C6 -1°; C5-C6-Si7-C8 0°; O3-C4-C11-C12 -148° | 0.08
3: C1-C2-O3-C4 0°; C2-O3-C4-C5 -75°; O3-C4-C5-C6 133°; C5-C6-Si7-C8 -124°; O3-C4-C11-C12 -153° | 0.61
4: C1-C2-O3-C4 1°; C2-O3-C4-C5 -75°; O3-C4-C5-C6 135°; C5-C6-Si7-C8 1°; O3-C4-C11-C12 -150° | 0.61
5: C1-C2-O3-C4 7°; C2-O3-C4-C5 -81°; O3-C4-C5-C6 -6°; C5-C6-Si7-C8 121°; O3-C4-C11-C12 -117° | 0.67

## C=CO[C@H](/C=C\[Si](C)(C)C)c1ccco1

1: C1-C2-O3-C4 -2°; C2-O3-C4-C5 -165°; O3-C4-C5-C6 123°; C5-C6-Si7-C8 -59°; O3-C4-C11-C12 43° | 0.00
2: C1-C2-O3-C4 4°; C2-O3-C4-C5 -75°; O3-C4-C5-C6 152°; C5-C6-Si7-C8 -71°; O3-C4-C11-C12 108° | 0.01
3: C1-C2-O3-C4 0°; C2-O3-C4-C5 -162°; O3-C4-C5-C6 118°; C5-C6-Si7-C8 -178°; O3-C4-C11-C12 -125° | 0.55
4: C1-C2-O3-C4 -1°; C2-O3-C4-C5 -167°; O3-C4-C5-C6 -7°; C5-C6-Si7-C8 -175°; O3-C4-C11-C12 50° | 0.68
5: C1-C2-O3-C4 -168°; C2-O3-C4-C5 -172°; O3-C4-C5-C6 -11°; C5-C6-Si7-C8 -58°; O3-C4-C11-C12 -115° | 1.26

## C=CO[C@H](/C=C/c1ccc(C#N)cc1)C(C)C

1: C1-C2-O3-C4 0°; C2-O3-C4-C5 -77°; O3-C4-C5-C6 130°; C5-C6-C7-C8 -9°; O3-C4-C15-C16 -60° | 0.00
2: C1-C2-O3-C4 7°; C2-O3-C4-C5 -80°; O3-C4-C5-C6 -10°; C5-C6-C7-C8 -168°; O3-C4-C15-C16 -173° | 0.16
3: C1-C2-O3-C4 7°; C2-O3-C4-C5 -80°; O3-C4-C5-C6 -13°; C5-C6-C7-C8 -6°; O3-C4-C15-C16 -61° | 0.20
4: C1-C2-O3-C4 170°; C2-O3-C4-C5 -78°; O3-C4-C5-C6 -7°; C5-C6-C7-C8 -17°; O3-C4-C15-C16 -66° | 0.63
5: C1-C2-O3-C4 178°; C2-O3-C4-C5 -68°; O3-C4-C5-C6 130°; C5-C6-C7-C8 175°; O3-C4-C15-C16 61° | 1.35